Calculated conformers (gas phase, atoms numbered as in the SMILES, hydrogens last, from a machine-learned potential, ±0.1 kcal/mol):

**Nc1ccc(/C=C\[C@H]2C[C@@H]2c2ccncc2)cc1**

conformer: shape, ΔE (kcal/mol)
1: H19-N1-C2-C3 -157°; C4-C5-C6-C7 34°; C6-C7-C8-C9 174°; C9-C10-C11-C12 -28°, 0.00
2: H19-N1-C2-C3 -26°; C4-C5-C6-C7 -32°; C6-C7-C8-C9 -121°; C9-C10-C11-C12 149°, 0.32
3: H19-N1-C2-C3 157°; C4-C5-C6-C7 -31°; C6-C7-C8-C9 -122°; C9-C10-C11-C12 148°, 0.45

**O=C(O)[C@H]1C[C@H]1/C=C/C(F)(F)F**

1: O1-C2-O3-H13 0°; O1-C2-C4-C5 -21°; C5-C6-C7-C8 -148°; C7-C8-C9-F10 0°, 0.00
2: O1-C2-O3-H13 0°; O1-C2-C4-C5 -9°; C5-C6-C7-C8 -2°; C7-C8-C9-F10 2°, 1.97
3: O1-C2-O3-H13 -178°; O1-C2-C4-C5 -17°; C5-C6-C7-C8 -147°; C7-C8-C9-F10 -1°, 5.39
4: O1-C2-O3-H13 -178°; O1-C2-C4-C5 -5°; C5-C6-C7-C8 3°; C7-C8-C9-F10 122°, 7.37
5: O1-C2-O3-H13 180°; O1-C2-C4-C5 -131°; C5-C6-C7-C8 -27°; C7-C8-C9-F10 121°, 10.20

19
O=C(O)[C@H]1C[C@H]1/C=C/C(F)(F)F conformer 1, 0.00 kcal/mol
O -1.833 0.442 -1.574
C -2.196 0.399 -0.425
O -3.103 1.255 0.084
C -1.726 -0.563 0.594
C -1.110 -1.844 0.113
C -0.222 -0.812 0.735
C 0.751 -0.077 -0.085
C 1.921 0.335 0.398
C 2.923 1.064 -0.427
F 2.528 1.249 -1.687
F 3.188 2.274 0.090
F 4.091 0.405 -0.468
H -3.351 1.846 -0.638
H -2.289 -0.569 1.513
H -1.047 -1.952 -0.959
H -1.321 -2.740 0.675
H 0.085 -0.996 1.755
H 0.490 0.119 -1.116
H 2.221 0.166 1.423

19
O=C(O)[C@H]1C[C@H]1/C=C/C(F)(F)F conformer 2, 1.97 kcal/mol
O -0.565 1.861 0.710
C -1.192 1.560 -0.274
O -2.526 1.724 -0.369
C -0.630 0.961 -1.503
C 0.863 0.893 -1.615
C 0.120 -0.376 -1.376
C 0.152 -1.132 -0.108
C 0.860 -0.811 0.971
C 0.819 -1.622 2.219
F 0.047 -2.708 2.114
F 0.356 -0.906 3.252
F 2.046 -2.042 2.563
H -2.811 2.105 0.472
H -1.231 1.081 -2.391
H 1.399 1.324 -0.783
H 1.299 1.045 -2.589
H -0.029 -1.000 -2.245
H -0.470 -2.017 -0.074
H 1.494 0.061 1.025

19
O=C(O)[C@H]1C[C@H]1/C=C/C(F)(F)F conformer 3, 5.39 kcal/mol
O 1.891 -1.578 -0.585
C 0.801 -1.949 -0.921
O 0.618 -2.494 -2.144
C -0.417 -1.841 -0.072
C -0.222 -1.603 1.395
C -0.753 -0.484 0.555
C 0.075 0.699 0.278
C -0.448 1.915 0.138
C 0.381 3.122 -0.134
F 1.686 2.857 -0.189
F 0.201 4.056 0.812
F 0.039 3.691 -1.301
H -0.309 -2.712 -2.271
H -1.273 -2.428 -0.375
H 0.809 -1.524 1.708
H -0.898 -2.094 2.076
H -1.815 -0.294 0.626
H 1.143 0.553 0.193
H -1.510 2.107 0.211

19
O=C(O)[C@H]1C[C@H]1/C=C/C(F)(F)F conformer 4, 7.37 kcal/mol
O 2.010 0.635 -0.438
C 1.164 1.359 -0.880
O 1.255 2.697 -0.703
C -0.040 0.892 -1.620
C -0.134 -0.573 -1.920
C -1.039 -0.014 -0.875
C -0.914 -0.293 0.571
C 0.040 -1.018 1.149
C 0.082 -1.240 2.622
F 0.044 -2.550 2.909
F -0.938 -0.666 3.269
F 1.211 -0.761 3.157
H 0.487 3.131 -1.084
H -0.478 1.591 -2.319
H -0.575 -0.866 -2.859
H 0.714 -1.154 -1.591
H -2.058 0.161 -1.191
H -1.680 0.145 1.198
H 0.849 -1.478 0.603

**O=C(O)[C@H]1C[C@@H]1/C=C/C(F)(F)F**

1: O1-C2-O3-H13 0°; O1-C2-C4-C5 -33°; C5-C6-C7-C8 19°; C7-C8-C9-F10 -1°, 0.00
2: O1-C2-O3-H13 0°; O1-C2-C4-C5 -33°; C5-C6-C7-C8 -88°; C7-C8-C9-F10 -119°, 0.25
3: O1-C2-O3-H13 0°; O1-C2-C4-C5 -32°; C5-C6-C7-C8 -31°; C7-C8-C9-F10 -1°, 0.49
4: O1-C2-O3-H13 0°; O1-C2-C4-C5 145°; C5-C6-C7-C8 19°; C7-C8-C9-F10 -121°, 1.16
5: O1-C2-O3-H13 0°; O1-C2-C4-C5 146°; C5-C6-C7-C8 -91°; C7-C8-C9-F10 120°, 1.34

19
O=C(O)[C@H]1C[C@@H]1/C=C/C(F)(F)F conformer 1, 0.00 kcal/mol
O 0.098 0.154 -3.492
C -0.816 0.097 -2.707
O -2.090 0.370 -3.047
C -0.688 -0.272 -1.283
C 0.383 -1.278 -0.931
C 0.598 0.151 -0.589
C 0.503 0.659 0.795
C 0.581 -0.101 1.884
C 0.444 0.448 3.262
F 0.258 1.770 3.283
F 1.534 0.187 3.997
F -0.594 -0.111 3.903
H -2.076 0.596 -3.986
H -1.595 -0.271 -0.699
H 0.950 -1.675 -1.758
H 0.138 -1.973 -0.142
H 1.270 0.692 -1.242
H 0.352 1.725 0.909
H 0.751 -1.167 1.843

19
O=C(O)[C@H]1C[C@@H]1/C=C/C(F)(F)F conformer 2, 0.25 kcal/mol
O -1.410 -2.118 2.282
C -0.326 -1.629 2.084
O 0.605 -1.498 3.048
C 0.146 -1.104 0.787
C -0.365 -1.804 -0.452
C -0.898 -0.454 -0.087
C -0.568 0.718 -0.925
C 0.508 1.486 -0.782
C 0.803 2.633 -1.685
F 1.972 2.459 -2.321
F -0.132 2.819 -2.619
F 0.910 3.777 -0.994
H 0.215 -1.863 3.853
H 1.152 -0.719 0.772
H 0.323 -1.863 -1.281
H -1.010 -2.653 -0.290
H -1.897 -0.466 0.327
H -1.268 0.943 -1.720
H 1.238 1.336 0.001

19
O=C(O)[C@H]1C[C@@H]1/C=C/C(F)(F)F conformer 3, 0.49 kcal/mol
O -3.203 -1.011 0.910
C -2.495 -0.063 1.136
O -2.959 1.096 1.641
C -1.037 -0.019 0.901
C -0.288 -1.309 1.070
C -0.531 -0.790 -0.311
C 0.572 -0.222 -1.113
C 1.626 0.425 -0.619
C 2.709 0.973 -1.479
F 2.521 0.727 -2.777
F 2.818 2.303 -1.337
F 3.901 0.456 -1.144
H -3.909 0.976 1.766
H -0.539 0.909 1.133
H 0.720 -1.246 1.452
H -0.873 -2.160 1.383
H -1.308 -1.294 -0.865
H 0.504 -0.351 -2.185
H 1.773 0.599 0.439

19
O=C(O)[C@H]1C[C@@H]1/C=C/C(F)(F)F conformer 4, 1.16 kcal/mol
O -2.535 -1.455 -2.430
C -2.121 -0.474 -1.869
O -2.852 0.659 -1.752
C -0.791 -0.362 -1.240
C -0.047 0.954 -1.263
C -0.616 0.470 0.023
C 0.228 -0.089 1.099
C 1.540 0.099 1.203
C 2.362 -0.516 2.283
F 2.977 0.422 3.017
F 1.646 -1.270 3.120
F 3.326 -1.294 1.770
H -3.692 0.478 -2.190
H -0.205 -1.265 -1.314
H -0.541 1.785 -1.742
H 1.019 0.889 -1.419
H -1.522 0.959 0.353
H -0.274 -0.703 1.837
H 2.099 0.715 0.513

**O=C(O)[C@H]1C[C@H]1/C=C/C1CC1**

1: O1-C2-O3-H12 0°; O1-C2-C4-C5 -9°; C5-C6-C7-C8 -6°; C7-C8-C9-C10 151°, 0.00
2: O1-C2-O3-H12 1°; O1-C2-C4-C5 161°; C5-C6-C7-C8 -153°; C7-C8-C9-C10 91°, 1.04
3: O1-C2-O3-H12 0°; O1-C2-C4-C5 -9°; C5-C6-C7-C8 -15°; C7-C8-C9-C10 20°, 1.40
4: O1-C2-O3-H12 2°; O1-C2-C4-C5 165°; C5-C6-C7-C8 -28°; C7-C8-C9-C10 -90°, 2.41
5: O1-C2-O3-H12 1°; O1-C2-C4-C5 -11°; C5-C6-C7-C8 121°; C7-C8-C9-C10 -95°, 2.62

**O=C(O)[C@H]1C[C@H]1/C=C\C1CC1**

1: O1-C2-O3-H12 0°; O1-C2-C4-C5 -17°; C5-C6-C7-C8 -150°; C7-C8-C9-C10 -145°, 0.00
2: O1-C2-O3-H12 0°; O1-C2-C4-C5 -18°; C5-C6-C7-C8 -157°; C7-C8-C9-C10 -51°, 1.25
3: O1-C2-O3-H12 0°; O1-C2-C4-C5 -17°; C5-C6-C7-C8 -151°; C7-C8-C9-C10 72°, 1.55
4: O1-C2-O3-H12 2°; O1-C2-C4-C5 165°; C5-C6-C7-C8 -165°; C7-C8-C9-C10 -118°, 2.72
5: O1-C2-O3-H12 0°; O1-C2-C4-C5 -15°; C5-C6-C7-C8 -158°; C7-C8-C9-C10 -33°, 3.27

**O=C(O)[C@H]1C[C@@H]1/C=C\C1CC1**

1: O1-C2-O3-H12 0°; O1-C2-C4-C5 -30°; C5-C6-C7-C8 153°; C7-C8-C9-C10 -144°, 0.00
2: O1-C2-O3-H12 1°; O1-C2-C4-C5 -27°; C5-C6-C7-C8 -126°; C7-C8-C9-C10 141°, 1.08
3: O1-C2-O3-H12 0°; O1-C2-C4-C5 -28°; C5-C6-C7-C8 157°; C7-C8-C9-C10 123°, 1.45
4: O1-C2-O3-H12 0°; O1-C2-C4-C5 -30°; C5-C6-C7-C8 152°; C7-C8-C9-C10 53°, 1.45
5: O1-C2-O3-H12 1°; O1-C2-C4-C5 154°; C5-C6-C7-C8 -137°; C7-C8-C9-C10 -76°, 4.27